Bonds broken and formed, computed (isolated molecules, 298.15 K, bond dissociation enthalpies in kJ/mol, ±3 kJ/mol):

O=C(O)N(CF)c1ccncc1 + CCl -> C + O=C(O)N(CF)c1ccncc1Cl; broken H-C in O=C(O)N(CF)c1ccncc1 476.0, C-Cl in CCl 349.7; formed H-C in C 438.0, C-Cl in O=C(O)N(CF)c1ccncc1Cl 400.7; ΔH 825.7 - 838.7 = -13.0 kJ/mol

O=C(O)N(Cc1ccccc1)c1ccc(Cl)cc1 + ClCl -> O=C(O)N(Cc1cccc(Cl)c1)c1ccc(Cl)cc1 + Cl; broken C-H in O=C(O)N(Cc1ccccc1)c1ccc(Cl)cc1 471.4, Cl-Cl in ClCl 242.0; formed C-Cl in O=C(O)N(Cc1cccc(Cl)c1)c1ccc(Cl)cc1 405.6, H-Cl in Cl 431.1; ΔH 713.4 - 836.7 = -123.3 kJ/mol